Geometry (computed, isolated molecules, Å, at the energy minimum)

20
C9H9FO
H 1.20 0.66 0.77
H -1.31 3.33 1.03
C 0.84 -0.10 0.08
F 0.43 2.64 1.76
O 2.99 -0.23 -0.99
H -2.25 1.52 2.33
H -1.93 -1.95 -0.58
C -0.05 -2.11 -1.61
C -1.52 1.27 1.57
H -0.39 -2.90 -2.27
C -0.73 2.41 1.00
C -0.91 -1.58 -0.66
H 1.94 -2.06 -2.45
H 3.16 0.46 -0.36
C -0.48 -0.55 0.18
H -0.42 2.20 -0.02
C -1.41 -0.00 1.18
H -2.10 -0.72 1.61
C 1.69 -0.64 -0.87
C 1.25 -1.65 -1.72

Structure: Oc1cccc(/C=C\CF)c1